Conformers (calculated, isolated molecules, atoms numbered as in the SMILES, hydrogens last, ±0.1 kcal/mol)

C/N=C(\CNC(C)=O)SC:

conformer: shape | ΔE (kcal/mol)
1: N2-C3-C4-N5 70°; C3-C4-N5-C6 -120°; C4-N5-C6-C7 178°; N2-C3-S9-C10 0° | 0.00
2: N2-C3-C4-N5 86°; C3-C4-N5-C6 -113°; C4-N5-C6-C7 175°; N2-C3-S9-C10 -3° | 0.16
3: N2-C3-C4-N5 -92°; C3-C4-N5-C6 109°; C4-N5-C6-C7 -177°; N2-C3-S9-C10 5° | 0.20
4: N2-C3-C4-N5 99°; C3-C4-N5-C6 -103°; C4-N5-C6-C7 177°; N2-C3-S9-C10 -5° | 0.27
5: N2-C3-C4-N5 -74°; C3-C4-N5-C6 -130°; C4-N5-C6-C7 174°; N2-C3-S9-C10 1° | 2.01

O=CCC=C=CC(F)(F)F:

1: O1-C2-C3-C4 3°; C2-C3-C4-C5 130°; C5-C6-C7-F8 -118° | 0.00
2: O1-C2-C3-C4 -119°; C2-C3-C4-C5 -103°; C5-C6-C7-F8 117° | 0.59
3: O1-C2-C3-C4 116°; C2-C3-C4-C5 106°; C5-C6-C7-F8 -3° | 0.78
4: O1-C2-C3-C4 129°; C2-C3-C4-C5 -119°; C5-C6-C7-F8 122° | 1.17
5: O1-C2-C3-C4 -137°; C2-C3-C4-C5 117°; C5-C6-C7-F8 121° | 1.34

CCCC#COC(F)(F)F:

1: C1-C2-C3-C4 62°; C5-O6-C7-F8 60° | 0.00
2: C1-C2-C3-C4 -180°; C5-O6-C7-F8 -61° | 0.18
3: C1-C2-C3-C4 -62°; C5-O6-C7-F8 59° | 0.18
4: C1-C2-C3-C4 -179°; C5-O6-C7-F8 -180° | 0.23
5: C1-C2-C3-C4 -179°; C5-O6-C7-F8 -180° | 0.23

COC(=O)[C@@H]1CCC=C[C@@H]1C:

1: C1-O2-C3-O4 1°; O2-C3-C5-C6 -172° | 0.00
2: C1-O2-C3-O4 -1°; O2-C3-C5-C6 16° | 0.92
3: C1-O2-C3-O4 1°; O2-C3-C5-C6 -137° | 1.91

COC(=O)[C@@H]1CCC=C[C@H]1C:

1: C1-O2-C3-O4 -1°; O2-C3-C5-C6 -84° | 0.00
2: C1-O2-C3-O4 0°; O2-C3-C5-C6 61° | 0.76
3: C1-O2-C3-O4 0°; O2-C3-C5-C6 -52° | 1.41
4: C1-O2-C3-O4 1°; O2-C3-C5-C6 173° | 1.46

CC(C)(C)NC(=O)Nc1ccc(F)cc1:

1: C1-C2-N5-C6 178°; C2-N5-C6-O7 6°; N5-C6-N8-C9 10°; C6-N8-C9-C10 119° | 0.00
2: C1-C2-N5-C6 58°; C2-N5-C6-O7 8°; N5-C6-N8-C9 -177°; C6-N8-C9-C10 165° | 0.21
3: C1-C2-N5-C6 63°; C2-N5-C6-O7 -180°; N5-C6-N8-C9 180°; C6-N8-C9-C10 0° | 3.00